Calculated isomers of C9H12N4O2 (gas phase, 298.15 K, from a machine-learned potential, ±1 kJ/mol)

isomer                                      relative enthalpy (kJ/mol)
O=C(O[C@@H]1CN[C@@H]2CC[C@H]21)c1nc[nH]n1   104.8
O=C(O[C@@H]1CN[C@H]2CC[C@@H]21)c1nc[nH]n1   101.9
O=C(O[C@@H]1CN[C@@H]2CC[C@@H]21)c1nc[nH]n1  7.5
O=C(O[C@@H]1CN[C@H]2CC[C@H]21)c1nc[nH]n1    0.0